## Bonds broken and formed, computed (gas phase, 298.15 K, bond dissociation enthalpies in kJ/mol, machine-learned potential, ±3 kJ/mol)

COc1cccc(NC(=O)CNC(C)=O)c1 + OO -> COO + CC(=O)NCC(=O)Nc1cccc(O)c1
Broken: O-C in COc1cccc(NC(=O)CNC(C)=O)c1 427.9, O-O in OO 209.5
Formed: O-O in COO 184.3, C-O in CC(=O)NCC(=O)Nc1cccc(O)c1 468.8
ΔH = 637.4 - 653.1 = -15.7 kJ/mol

CSc1cccc2cc(O)[nH]c12 + Br -> Oc1cc2cccc(Br)c2[nH]1 + CS
Broken: C-S in CSc1cccc2cc(O)[nH]c12 371.6, Br-H in Br 364.7
Formed: C-Br in Oc1cc2cccc(Br)c2[nH]1 353.5, S-H in CS 360.3
ΔH = 736.3 - 713.8 = 22.5 kJ/mol